Computed enthalpies of isomers (gas phase, 298.15 K, from a machine-learned potential, ±0.6 kcal/mol)

C11H14F2N2O:

{"isomer": "Cc1ccc([C@@H](N)C(=O)NCC(F)F)cc1", "delta_h_relative_to_the_lowest_isomer_listed_kcal_per_mol": 0.0}
{"isomer": "CC(=O)N[C@@H](C)c1cc(C(F)F)cnc1C", "delta_h_relative_to_the_lowest_isomer_listed_kcal_per_mol": 1.8}
{"isomer": "CN(Cc1ccc(N)cc1)C(=O)CC(F)F", "delta_h_relative_to_the_lowest_isomer_listed_kcal_per_mol": 5.9}
{"isomer": "CN(CC(F)F)C(=O)Cc1ccc(N)cc1", "delta_h_relative_to_the_lowest_isomer_listed_kcal_per_mol": 6.0}
{"isomer": "N#CC(=O)[C@@H]1CN[C@H]2CCC[C@@]2(C(F)F)C1", "delta_h_relative_to_the_lowest_isomer_listed_kcal_per_mol": 28.0}

C8H16ClN:

{"isomer": "CC(C)[C@@H]1CCC[C@@H](Cl)N1", "delta_h_relative_to_the_lowest_isomer_listed_kcal_per_mol": 0.0}
{"isomer": "CC(C)[C@@]1(Cl)CCCNC1", "delta_h_relative_to_the_lowest_isomer_listed_kcal_per_mol": 5.0}
{"isomer": "CC(C)(C)N1CC[C@@H](Cl)C1", "delta_h_relative_to_the_lowest_isomer_listed_kcal_per_mol": 14.0}
{"isomer": "C/N=C(/CCl)CC(C)(C)C", "delta_h_relative_to_the_lowest_isomer_listed_kcal_per_mol": 18.8}
{"isomer": "CN(/C=C/C(C)(C)C)CCl", "delta_h_relative_to_the_lowest_isomer_listed_kcal_per_mol": 22.1}
{"isomer": "CN(/C=C/Cl)CC(C)(C)C", "delta_h_relative_to_the_lowest_isomer_listed_kcal_per_mol": 28.2}